Computed electron affinities of radicals (gas phase, 298.15 K, machine-learned potential, ±0.018 eV):

| radical | anion | electron affinity (eV) |
| --- | --- | --- |
| [CH2]C(=O)OCP | [CH2-]C(=O)OCP | 1.934 |